**Geometry, calculated (isolated molecules, Å, at the energy minimum)**

**CC[C@@H](CO)c1cc([C@H](C)c2ccccc2)ccc1[Si](C)(C)C, C21H30OSi**

53
CC[C@@H](CO)c1cc([C@H](C)c2ccccc2)ccc1[Si](C)(C)C
C -1.05 0.61 2.63
C 0.14 -0.34 2.76
C 1.29 0.00 1.82
C 2.47 -0.96 2.03
O 2.15 -2.31 1.73
C 0.91 0.04 0.36
C 0.09 -0.97 -0.15
C -0.27 -1.04 -1.50
C -1.20 -2.15 -1.94
C -1.43 -2.21 -3.45
C -2.52 -2.05 -1.21
C -3.22 -0.84 -1.17
C -4.45 -0.76 -0.53
C -5.00 -1.88 0.08
C -4.31 -3.09 0.05
C -3.08 -3.17 -0.60
C 0.23 -0.07 -2.36
C 1.04 0.96 -1.86
C 1.39 1.05 -0.51
Si 2.40 2.55 0.03
C 2.83 3.54 -1.50
C 1.39 3.65 1.16
C 4.01 2.09 0.87
H -1.83 0.36 3.35
H -1.48 0.56 1.63
H -0.75 1.64 2.81
H 0.52 -0.30 3.79
H -0.18 -1.37 2.60
H 1.66 0.99 2.10
H 3.32 -0.63 1.44
H 2.76 -0.96 3.08
H 1.95 -2.36 0.79
H -0.31 -1.71 0.52
H -0.74 -3.10 -1.64
H -1.93 -1.31 -3.80
H -2.06 -3.06 -3.69
H -0.48 -2.32 -3.99
H -2.79 0.04 -1.62
H -4.98 0.18 -0.50
H -5.96 -1.82 0.59
H -4.73 -3.97 0.52
H -2.55 -4.11 -0.62
H -0.02 -0.08 -3.41
H 1.39 1.71 -2.56
H 3.44 4.40 -1.20
H 1.95 3.93 -2.00
H 3.41 2.96 -2.21
H 1.94 4.55 1.39
H 1.13 3.16 2.10
H 0.46 3.94 0.67
H 4.59 1.40 0.26
H 3.87 1.64 1.85
H 4.61 3.00 1.00

Rotational constants (GHz): 0.369, 0.147, 0.136

**CC[C@@H](CO)c1cc(NC[C@@H]2C[C@@H](CO)CS2)cc(N(C)C)c1, C18H30N2O2S**

53
CC[C@@H](CO)c1cc(NC[C@@H]2C[C@@H](CO)CS2)cc(N(C)C)c1
C 2.07 -4.38 -1.25
C 0.74 -4.95 -0.76
C -0.42 -3.97 -0.93
C -1.74 -4.63 -0.52
O -2.86 -3.78 -0.72
C -0.21 -2.68 -0.16
C -0.17 -1.47 -0.83
C 0.04 -0.28 -0.12
N 0.16 0.91 -0.85
C 0.01 2.18 -0.18
C 0.19 3.33 -1.15
C 0.07 4.69 -0.44
C -0.65 5.69 -1.34
C 0.29 6.38 -2.34
O 1.13 5.50 -3.06
C -1.78 4.91 -2.00
S -1.07 3.31 -2.48
C 0.17 -0.31 1.26
C 0.11 -1.54 1.96
N 0.20 -1.56 3.34
C 0.47 -2.83 3.98
C 0.76 -0.40 4.01
C -0.07 -2.72 1.23
H 2.33 -3.48 -0.70
H 2.87 -5.10 -1.13
H 2.00 -4.11 -2.31
H 0.51 -5.86 -1.30
H 0.83 -5.22 0.29
H -0.50 -3.71 -1.99
H -1.68 -4.95 0.52
H -1.91 -5.51 -1.14
H -2.66 -2.95 -0.28
H -0.26 -1.44 -1.91
H -0.36 0.87 -1.71
H -0.96 2.28 0.33
H 0.79 2.27 0.59
H 1.16 3.24 -1.64
H -0.52 4.55 0.47
H 1.06 5.05 -0.14
H -1.08 6.49 -0.73
H -0.31 6.99 -3.02
H 0.95 7.04 -1.79
H 0.58 4.82 -3.45
H -2.60 4.76 -1.30
H -2.17 5.40 -2.89
H 0.32 0.60 1.80
H 0.53 -2.68 5.05
H -0.34 -3.54 3.78
H 1.41 -3.28 3.63
H 0.13 0.48 3.84
H 0.78 -0.59 5.08
H 1.77 -0.16 3.67
H -0.10 -3.67 1.73

Rotational constants (GHz): 0.371, 0.096, 0.086

**CC[C@@H](CO)c1cc(NC[C@H]2C[C@@H](CO)CS2)cc(N(C)C)c1, C18H30N2O2S**

53
CC[C@@H](CO)c1cc(NC[C@H]2C[C@@H](CO)CS2)cc(N(C)C)c1
C -4.41 0.17 2.71
C -2.94 0.57 2.59
C -2.25 -0.07 1.39
C -2.77 0.50 0.07
O -2.13 -0.08 -1.06
C -0.74 0.08 1.40
C 0.04 -0.99 0.95
C 1.42 -0.83 0.78
N 2.24 -1.84 0.31
C 1.75 -3.02 -0.36
C 1.41 -2.87 -1.85
C 0.37 -1.81 -2.18
C 0.49 -1.50 -3.66
C -0.38 -0.32 -4.08
O -1.76 -0.58 -3.93
C 1.97 -1.23 -3.89
S 2.89 -2.40 -2.83
C 2.00 0.40 1.10
C 1.24 1.48 1.56
N 1.83 2.70 1.84
C 1.07 3.66 2.61
C 3.26 2.73 2.01
C -0.15 1.30 1.71
H -4.85 0.60 3.61
H -5.00 0.51 1.86
H -4.51 -0.91 2.78
H -2.87 1.66 2.52
H -2.41 0.28 3.49
H -2.47 -1.15 1.39
H -3.84 0.30 -0.05
H -2.62 1.59 0.07
H -1.20 -0.16 -0.83
H -0.45 -1.93 0.72
H 3.11 -1.51 -0.07
H 2.51 -3.80 -0.26
H 0.87 -3.39 0.16
H 1.07 -3.85 -2.21
H 0.61 -0.90 -1.62
H -0.63 -2.15 -1.91
H 0.19 -2.38 -4.24
H -0.08 0.57 -3.51
H -0.22 -0.10 -5.14
H -2.01 -0.39 -3.01
H 2.23 -0.21 -3.61
H 2.27 -1.39 -4.93
H 3.07 0.50 0.97
H 0.77 3.27 3.60
H 0.17 3.96 2.08
H 1.68 4.55 2.75
H 3.61 2.07 2.82
H 3.56 3.75 2.25
H 3.77 2.45 1.09
H -0.77 2.11 2.04

Rotational constants (GHz): 0.270, 0.166, 0.128